Tautomers, computed (isolated molecules, 298.15 K, ±1.7 kJ/mol)

{"tautomer_a": "CC(C=CO)O[N+](=O)[O-]", "tautomer_b": "CC(CC=O)O[N+](=O)[O-]", "delta_h_a_to_b_kj_per_mol": -32, "delta_g_a_to_b_kj_per_mol": -32}
{"tautomer_a": "CC(C=CO)P(=O)(O)O", "tautomer_b": "CC(CC=O)P(=O)(O)O", "delta_h_a_to_b_kj_per_mol": -25, "delta_g_a_to_b_kj_per_mol": -24}
{"tautomer_a": "CC(CCN)=C(O)OO", "tautomer_b": "CC(CCN)C(=O)OO", "delta_h_a_to_b_kj_per_mol": -106, "delta_g_a_to_b_kj_per_mol": -98}
{"tautomer_a": "CC(CCN)=C(N)O", "tautomer_b": "CC(CCN)C(N)=O", "delta_h_a_to_b_kj_per_mol": -92, "delta_g_a_to_b_kj_per_mol": -92}
{"tautomer_a": "CC(CCN)C(=N)O", "tautomer_b": "CC(CCN)C(N)=O", "delta_h_a_to_b_kj_per_mol": -57, "delta_g_a_to_b_kj_per_mol": -57}
{"tautomer_a": "CC(CCN)=[N+]([O-])O", "tautomer_b": "CC(CCN)[N+](=O)[O-]", "delta_h_a_to_b_kj_per_mol": -51, "delta_g_a_to_b_kj_per_mol": -47}
{"tautomer_a": "CC(CCO)=C(O)OO", "tautomer_b": "CC(CCO)C(=O)OO", "delta_h_a_to_b_kj_per_mol": -93, "delta_g_a_to_b_kj_per_mol": -94}